Geometry, calculated (gas phase, Å, at the energy minimum)

**C=CC/C=C/OCC(=C)P(C)C, C10H17OP**

29
C=CC/C=C/OCC(=C)P(C)C C10H17OP
H 1.9785 -2.4561 -0.4140
C 1.4323 3.6091 -0.8554
H -1.5021 -3.2036 2.6095
H 2.7616 4.5353 -2.2044
H 0.1779 -3.2945 3.1392
C 1.7371 4.3744 -1.9021
H 2.3147 -2.8378 1.2701
H -1.6447 -0.4742 -1.2119
O -0.8704 -0.1795 0.6795
H 2.2260 3.1253 -0.2961
C -0.5776 1.1431 0.6075
H 0.9639 4.8617 -2.4820
H -2.2998 -4.0160 -0.7620
C -2.1468 -2.9510 -0.8750
H 0.1010 -0.7320 -1.0464
H -0.5941 1.5876 1.5940
C -1.1061 -2.3381 -0.3003
C 0.0329 3.3291 -0.3905
P 0.0228 -3.3492 0.7313
H -0.6634 3.9152 -0.9943
H -0.0822 3.6572 0.6454
H -0.4822 -1.7509 2.5408
C -0.8675 -0.8808 -0.5575
H 1.4556 -1.3399 0.8715
C -0.4967 -2.8315 2.4184
H -0.2853 1.4200 -1.4647
C 1.5836 -2.3877 0.5991
H -2.8675 -2.4022 -1.4696
C -0.3014 1.8671 -0.4802

Rotational constants (GHz): 1.572, 0.306, 0.294

**O/N=C/c1cc(OCNB(O)O)c(/C=C/c2ccccn2)nn1, C13H14BN5O4**

37
O/N=C/c1cc(OCNB(O)O)c(/C=C/c2ccccn2)nn1 C13H14BN5O4
H 5.4220 -0.2764 1.1203
H -1.7256 0.3243 1.2408
C -0.4288 -0.3308 -1.1696
C -1.7090 -0.7249 -0.5949
H -5.9271 -2.8126 0.0279
C -5.4119 -2.1201 0.6818
N -0.2256 -0.8431 -2.3933
B 3.7361 0.7279 1.1430
C -2.2441 -0.3524 0.5802
C -5.2947 -0.8446 2.6929
C 1.6754 0.7890 -1.2829
H -3.4804 0.3041 2.8579
O 5.2070 0.8859 -3.5975
C -3.5530 -0.8321 1.0360
C 1.8187 0.1680 -2.5217
H -2.2733 -1.3998 -1.2254
C 1.3833 1.6343 1.3791
H 3.0244 -0.0703 -4.3299
H 1.7721 2.4549 0.7809
O 0.2999 0.9780 0.6774
H -5.7037 -0.5140 3.6372
N 2.4376 0.7514 1.7198
O 4.1151 1.7890 0.3572
H 0.8783 2.0289 2.2561
C 0.5421 0.5056 -0.5592
H -6.9583 -2.1188 2.1756
H 2.4535 1.4408 -0.9258
H 4.9673 0.5272 -4.4651
H 4.7302 1.5748 -0.3480
H 2.1926 0.0209 2.3660
C -4.0577 -0.3887 2.2613
C -5.9921 -1.7323 1.8871
C 3.0469 0.3078 -3.3076
N -4.2283 -1.6911 0.2550
N 4.0954 0.8141 -2.7798
N 0.8941 -0.6198 -3.0662
O 4.5217 -0.3550 1.4329

Rotational constants (GHz): 0.509, 0.114, 0.097